## Computed conformers (isolated molecules, atoms numbered as in the SMILES, hydrogens last, ±0.4 kJ/mol)

### CNC[C@H](COC)c1nnc(C)[nH]1

conformer: shape | energy above the lowest (kJ/mol)
1: C1-N2-C3-C4 180°; N2-C3-C4-C5 -170°; C3-C4-C5-O6 64°; C4-C5-O6-C7 180°; C3-C4-C8-N9 143°; hydrogen bond N13-H···N2 2.13 Å | 0.0
2: C1-N2-C3-C4 180°; N2-C3-C4-C5 -173°; C3-C4-C5-O6 -53°; C4-C5-O6-C7 -162°; C3-C4-C8-N9 150°; hydrogen bond N13-H···N2 2.12 Å | 4.0
3: C1-N2-C3-C4 60°; N2-C3-C4-C5 -177°; C3-C4-C5-O6 -63°; C4-C5-O6-C7 177°; C3-C4-C8-N9 -94°; hydrogen bond N13-H···O6 2.16 Å | 6.2
4: C1-N2-C3-C4 -80°; N2-C3-C4-C5 -60°; C3-C4-C5-O6 -63°; C4-C5-O6-C7 173°; C3-C4-C8-N9 -98°; hydrogen bond N13-H···O6 2.16 Å | 6.6
5: C1-N2-C3-C4 -100°; N2-C3-C4-C5 61°; C3-C4-C5-O6 52°; C4-C5-O6-C7 73°; C3-C4-C8-N9 -135°; hydrogen bond N13-H···N2 2.21 Å | 10.9

### C/C(=C/O)CCl

1: C2-C3-O4-H11 -21°; C1-C2-C5-Cl6 -112° | 0.0
2: C2-C3-O4-H11 -178°; C1-C2-C5-Cl6 -66° | 0.6
3: C2-C3-O4-H11 0°; C1-C2-C5-Cl6 -179° | 6.3

13
C/C(=C/O)CCl conformer 1, 0.0 kJ/mol
C -1.0239 0.9540 -0.8896
C -0.1422 -0.0144 -0.1621
C 0.4720 -1.0186 -0.7966
O 1.3464 -1.8921 -0.2344
C 0.0492 0.1749 1.3051
Cl 1.7434 0.6708 1.7270
H -2.0256 0.9808 -0.4582
H -0.6181 1.9658 -0.8365
H -1.1154 0.6841 -1.9400
H 0.3151 -1.2181 -1.8471
H 1.7092 -1.5040 0.5698
H -0.5902 0.9582 1.6973
H -0.1199 -0.7414 1.8653

13
C/C(=C/O)CCl conformer 2, 0.6 kJ/mol
C 0.5466 -0.6340 -1.3670
C 0.0859 -0.0351 -0.0753
C 0.1994 1.2732 0.1599
O -0.2178 1.8416 1.3323
C -0.5054 -0.9396 0.9475
Cl -2.0727 -1.6272 0.3752
H 0.9633 0.1252 -2.0267
H -0.2817 -1.1205 -1.8826
H 1.3129 -1.3918 -1.1936
H 0.6378 1.9424 -0.5697
H -0.0815 2.7874 1.2876
H -0.7184 -0.4219 1.8749
H 0.1317 -1.7996 1.1374

13
C/C(=C/O)CCl conformer 3, 6.3 kJ/mol
C -0.9742 0.0998 1.2717
C -0.0010 -0.0688 0.1367
C 1.0119 -0.9329 0.2734
O 2.0045 -1.2609 -0.5869
C -0.3533 0.8130 -1.0211
Cl 0.6883 0.7136 -2.4796
H -0.9963 1.1326 1.6257
H -1.9897 -0.1591 0.9650
H -0.7035 -0.5372 2.1109
H 1.1051 -1.4877 1.1967
H 1.8946 -0.7600 -1.4024
H -1.3596 0.5889 -1.3705
H -0.3270 1.8587 -0.7195